**Geometry and vibrations, calculated (isolated molecules, Å, at the energy minimum)**

**CC(=O)N(CO)[C@@H]1C[C@@H](CN)CN1, C8H17N3O2**

Frequencies (harmonic, cm-1): 18, 43, 85, 115, 125, 143, 169, 187, 206, 232, 267, 285, 343, 366, 414, 448, 464, 533, 565, 586, 616, 641, 686, 778, 817, 858, 870, 909, 923, 953, 985, 1016, 1028, 1048, 1059, 1078, 1093, 1095, 1113, 1144, 1160, 1164, 1196, 1236, 1278, 1282, 1303, 1336, 1340, 1356, 1379, 1385, 1398, 1399, 1405, 1412, 1439, 1451, 1478, 1490, 1497, 1500, 1505, 1519, 1528, 1664, 1704, 2938, 3027, 3038, 3049, 3053, 3068, 3076, 3080, 3093, 3125, 3126, 3158, 3170, 3501, 3545, 3587, 3771
Zero-point energy: 166.6 kcal/mol
Entropy at 298.15 K (vibrations below 60 cm^-1 counted as 60): 487.3 J/(mol K)
Rotational constants (GHz): 1.610, 0.404, 0.369

30
CC(=O)N(CO)[C@@H]1C[C@@H](CN)CN1
C 1.051 -0.563 2.911
H -1.027 0.162 1.539
H 1.957 0.280 1.161
H -3.348 0.089 -1.079
H 0.909 0.391 3.420
H -1.385 -0.852 -0.467
H 0.473 -2.359 1.010
O -1.844 1.908 -2.994
H 2.143 -2.033 0.504
H -2.644 -1.048 -2.232
N 0.703 -1.134 -0.734
H 0.178 -1.175 3.153
H 1.351 1.265 -1.283
C -2.926 -0.007 -2.079
C 1.083 -0.329 1.408
C -1.757 0.931 -2.258
H -0.548 3.237 -1.838
N -0.598 0.677 -1.588
H 2.381 -2.112 3.062
H 0.670 1.689 -2.869
C -0.457 -0.281 -0.508
H -0.073 1.435 0.789
H 3.053 -0.655 3.311
H 0.505 -1.880 -1.386
N 2.224 -1.208 3.488
H -3.679 0.276 -2.806
C 0.472 1.636 -1.799
C -0.183 0.357 0.875
C 1.145 -1.604 0.573
O 0.170 2.908 -1.286

**CC(=O)N(CO)[C@@H]1CCC[C@H](OC(F)(F)F)[C@H](S(C)(=O)=O)C1, C12H20F3NO5S**

Frequencies (harmonic, cm-1): 26, 29, 35, 41, 59, 61, 90, 109, 116, 128, 160, 170, 176, 188, 198, 202, 231, 250, 253, 275, 288, 324, 349, 380, 396, 397, 441, 458, 472, 484, 491, 525, 540, 557, 574, 587, 625, 631, 666, 691, 704, 729, 763, 790, 824, 864, 889, 902, 936, 960, 973, 976, 984, 994, 1010, 1035, 1059, 1066, 1069, 1080, 1095, 1127, 1149, 1162, 1169, 1194, 1200, 1206, 1246, 1268, 1270, 1292, 1306, 1309, 1320, 1334, 1337, 1356, 1358, 1370, 1376, 1391, 1392, 1400, 1407, 1408, 1418, 1439, 1446, 1457, 1461, 1466, 1484, 1488, 1496, 1500, 1509, 1510, 1516, 1713, 3034, 3044, 3049, 3049, 3054, 3060, 3068, 3080, 3086, 3088, 3091, 3102, 3108, 3115, 3122, 3163, 3169, 3174, 3191, 3782
Zero-point energy: 211.9 kcal/mol
Entropy at 298.15 K (vibrations below 60 cm^-1 counted as 60): 657.8 J/(mol K)
Rotational constants (GHz): 0.368, 0.181, 0.152

42
CC(=O)N(CO)[C@@H]1CCC[C@H](OC(F)(F)F)[C@H](S(C)(=O)=O)C1
C -0.340 -0.887 1.864
O 2.728 1.560 1.761
C -2.392 -0.237 2.852
H 1.436 1.072 -0.426
F -3.430 0.556 2.649
C -1.466 -2.152 -0.111
H -1.281 -3.068 -0.675
O -0.132 2.547 -2.537
S 1.515 1.107 2.377
N 0.284 0.197 -2.534
H -1.013 -2.923 1.830
H 0.798 -1.290 -1.205
C 0.121 -0.436 -1.225
C -1.312 -0.946 -1.044
F -2.833 -1.498 2.923
H -0.553 2.147 2.845
C -0.611 1.280 -2.910
H -0.067 -1.079 2.902
O 1.692 1.015 -4.091
C 1.483 0.204 -3.198
H 0.316 2.937 1.483
O 1.554 0.482 3.669
H 0.623 2.715 -3.112
H 2.129 -1.823 -2.798
C -0.577 -2.208 1.134
H -1.702 -1.227 -2.023
C 0.790 -0.084 1.235
H -0.258 1.311 -0.042
F -1.868 0.054 4.045
O -1.523 -0.048 1.850
C 0.525 0.556 -0.122
H 0.879 3.168 3.159
H 2.926 -0.590 -1.816
H 3.334 -0.742 -3.530
C 0.407 2.478 2.463
H 0.409 -2.602 0.877
H -1.932 -0.130 -0.675
C 2.529 -0.811 -2.808
H -2.509 -2.195 0.202
H -1.558 1.138 -2.402
H 1.639 -0.770 1.147
H -0.760 1.224 -3.986

**CC(=O)N(CO)c1nnnc2cccnc12, C9H9N5O2**

Frequencies (harmonic, cm-1): 56, 70, 85, 113, 126, 167, 186, 210, 234, 275, 334, 379, 439, 449, 460, 509, 528, 552, 569, 577, 594, 656, 677, 701, 708, 811, 831, 847, 863, 940, 976, 983, 998, 1012, 1046, 1051, 1061, 1095, 1115, 1152, 1201, 1242, 1253, 1266, 1301, 1358, 1385, 1403, 1415, 1432, 1451, 1462, 1482, 1495, 1500, 1526, 1575, 1613, 1646, 1778, 3057, 3082, 3133, 3164, 3175, 3176, 3206, 3221, 3757
Zero-point energy: 117.5 kcal/mol
Entropy at 298.15 K (vibrations below 60 cm^-1 counted as 60): 477.5 J/(mol K)
Rotational constants (GHz): 0.945, 0.462, 0.337

25
CC(=O)N(CO)c1nnnc2cccnc12
H -2.977 -3.307 -0.913
N 0.049 -0.912 -1.548
C 1.590 1.039 1.864
O -0.341 1.837 -1.005
C 0.639 1.807 -0.301
H 1.724 3.446 0.544
C -2.150 -2.643 -1.115
C -1.544 -2.552 -2.337
H -1.879 -3.141 -3.178
H 1.514 3.484 -1.217
C 1.723 2.847 -0.366
C -0.586 -0.968 -0.354
N 0.824 0.785 0.648
N -2.169 -1.966 1.184
H 2.519 1.525 1.591
H 0.080 -1.647 -3.447
H 1.807 0.067 2.304
H 0.160 1.387 3.066
C -0.432 -1.687 -2.494
H 2.704 2.388 -0.479
N -1.674 -1.289 2.154
C -0.180 -0.177 0.755
N -0.692 -0.367 1.950
C -1.642 -1.836 -0.075
O 0.934 1.879 2.767